Tautomeric equilibria, calculated (gas phase, 298.15 K, from a machine-learned potential, ±3 kJ/mol):

tautomer A: tautomer B, ΔH (A to B) (kJ/mol), ΔG (A to B) (kJ/mol)
COC(=O)C1C=Nc2cc(N(C)C)ccc21: COC(=O)c1c[nH]c2cc(N(C)C)ccc12, -63.4, -62.9
COC(O)=C1C=Nc2cc(N(C)C)ccc21: COC(=O)c1c[nH]c2cc(N(C)C)ccc12, -124.8, -122.9
C=C(O)c1cnc(-c2ccccc2)nc1: CC(=O)c1cnc(-c2ccccc2)nc1, -48.0, -49.6